## Isomers, calculated (gas phase, 298.15 K)

### C8H10O2 (±0.2 kcal/mol)

isomer	relative enthalpy (kcal/mol)
CC#C[C@H]1CC[C@@H]1C(=O)O	0.0
CC#C[C@H]1CC[C@H]1C(=O)O	0.8

### C16H14N2O2 (±0.9 kcal/mol)

isomer	relative enthalpy (kcal/mol)
Cc1cocc1NC(=O)Nc1cccc2ccccc12	0.0
CC(=O)Nc1cc(C#N)ccc1OCc1ccccc1	6.9
COc1ccc(Nc2ccncc2)c2c(O)cccc12	13.1
Cc1c(C(=O)Oc2ccccc2)nnc2c1[C@H]1CC[C@@H]21	73.1

### C4H9BrO3S (±0.19 kcal/mol)

isomer	relative enthalpy (kcal/mol)
C[S@](=O)[C@@H](O)[C@H](O)CBr	0.0
C[S@](=O)[C@@H](O)[C@@H](O)CBr	1.2
C[S@](=O)[C@H](O)[C@@H](O)CBr	1.2
C[S@](=O)[C@H](O)[C@H](O)CBr	1.4

### C15H14N2O6 (±1 kcal/mol)

isomer	relative enthalpy (kcal/mol)
N#Cc1oc(CCO)cc1Oc1ccccc1C(=O)O[C@H](N)O	0.0
C#C[C@H](Nc1c(O)cc(OC)c2c(O)c(O)ncc12)C(=O)OC	24.7

### C8H14N2 (±0.5 kcal/mol)

isomer	relative enthalpy (kcal/mol)
N#CC[C@@H]1CC[C@@H](N)CC1	0.0
N#C[C@H]1CCCC[C@H]1CN	1.6
N#C[C@H]1CCC[C@H](CN)C1	2.3
N#C[C@@H]1CC[C@@H](CN)CC1	2.6
CN(C)[C@H]1CCC[C@@H]1C#N	18.2
CN(C)[C@H]1CC[C@H](C#N)C1	18.9
CC(C)(C)[N@]1C[C@H]1CC#N	31.8
CN(C)[C@H]1CC[C@@H]1CC#N	34.6

### C11H25N2P (±0.2 kcal/mol)

isomer	relative enthalpy (kcal/mol)
CP(C)[C@H]1CCNC[C@H]1NC(C)(C)C	0.0
CP(C)[C@H]1CCNC[C@@H]1NC(C)(C)C	0.8

### C11H17N3O2S (±0.3 kcal/mol)

isomer	relative enthalpy (kcal/mol)
c1nnc(O[C@H]2C[C@H]3OCCCC[C@@H]3CN2)s1	0.0
c1nnc(O[C@H]2C[C@@H]3OCCCC[C@@H]3CN2)s1	0.4
c1nnc(O[C@H]2C[C@@H]3OCCCC[C@H]3CN2)s1	1.5
c1nnc(O[C@H]2C[C@H]3OCCCC[C@H]3CN2)s1	2.4

### C3H3N3 (±0.3 kcal/mol)

isomer	relative enthalpy (kcal/mol)
c1cnnnc1	0.0
C#CCN=[N+]=[N-]	36.4